## Calculated bond lengths and angles (isolated molecules, atoms numbered as in the SMILES, hydrogens last)

### CC(=O)[C@]12C[C@](C=O)([C@@H](O)c3cc[nH]c3)CC[C@@H]1CCCN2

bond: length (Å)
C1-C2: 1.513
C2=O3: 1.214
C2-C4: 1.539
C4-C5: 1.536
C5-C6: 1.539
C6-C7: 1.527
C7=O8: 1.207
C6-C9: 1.545
C9-O10: 1.424
C9-C11: 1.499
C11:C12: 1.426
C12:C13: 1.372
C13:N14: 1.367
N14:C15: 1.369
C6-C16: 1.532
C16-C17: 1.533
C17-C18: 1.534
C18-C19: 1.527
C19-C20: 1.524
C20-C21: 1.519
C21-N22: 1.464
C18-C4: 1.535
N22-C4: 1.471
C15:C11: 1.376
C1-H23: 1.090
C1-H24: 1.086
C1-H25: 1.091
C5-H26: 1.093
C5-H27: 1.089
C7-H28: 1.105
C9-H29: 1.095
O10-H30: 0.960
C12-H31: 1.077
C13-H32: 1.075
N14-H33: 1.002
C15-H34: 1.075
C16-H35: 1.090
C16-H36: 1.090
C17-H37: 1.089
C17-H38: 1.091
C18-H39: 1.099
C19-H40: 1.092
C19-H41: 1.089
C20-H42: 1.091
C20-H43: 1.092
C21-H44: 1.090
C21-H45: 1.098
N22-H46: 1.013

angle: value (degrees)
C1-C2-O3: 120.0
C1-C2-C4: 118.1
O3-C2-C4: 121.8
C2-C4-C5: 112.3
C2-C4-C18: 112.9
C2-C4-N22: 107.3
C5-C4-C18: 107.8
C5-C4-N22: 107.6
C18-C4-N22: 108.8
C4-C5-C6: 113.5
C5-C6-C7: 110.1
C5-C6-C9: 111.2
C5-C6-C16: 111.5
C7-C6-C9: 105.3

### CCO[C@H]1OCCC[C@H]1Cc1ccc(C)c(NO)c1O

bond: length (Å)
C1-C2: 1.509
C2-O3: 1.422
O3-C4: 1.381
C4-O5: 1.419
O5-C6: 1.420
C6-C7: 1.518
C7-C8: 1.525
C8-C9: 1.531
C9-C10: 1.540
C10-C11: 1.502
C11:C12: 1.389
C12:C13: 1.393
C13:C14: 1.390
C14-C15: 1.502
C14:C16: 1.397
C16-N17: 1.433
N17-O18: 1.451
C16:C19: 1.395
C19-O20: 1.360
C9-C4: 1.521
C19:C11: 1.396
C1-H21: 1.088
C1-H22: 1.089
C1-H23: 1.089
C2-H24: 1.096
C2-H25: 1.091
C4-H26: 1.105
C6-H27: 1.098
C6-H28: 1.088
C7-H29: 1.091
C7-H30: 1.091
C8-H31: 1.090
C8-H32: 1.094
C9-H33: 1.091
C10-H34: 1.093
C10-H35: 1.090
C12-H36: 1.082
C13-H37: 1.082
C15-H38: 1.092
C15-H39: 1.089
C15-H40: 1.088
N17-H41: 1.013
O18-H42: 0.960
O20-H43: 0.969

angle: value (degrees)
C1-C2-O3: 107.6
C2-O3-C4: 113.7
O3-C4-O5: 108.2
O3-C4-C9: 109.7
O5-C4-C9: 111.3
C4-O5-C6: 111.5
O5-C6-C7: 111.0
C6-C7-C8: 109.4
C7-C8-C9: 110.9
C8-C9-C10: 112.0
C8-C9-C4: 107.7
C10-C9-C4: 111.5
C9-C10-C11: 113.8
C10-C11-C12: 123.1